## Computed vibrations (isolated molecules, harmonic)

### NC1=C[C@@H]([C@@H]2CO2)C1, C6H9NO

Harmonic vibrations (cm^-1): 74, 95, 200, 307, 328, 365, 379, 460, 508, 599, 701, 763, 824, 851, 910, 947, 965, 984, 1018, 1083, 1090, 1108, 1155, 1173, 1189, 1216, 1234, 1261, 1283, 1305, 1393, 1460, 1481, 1534, 1642, 1709, 3050, 3053, 3107, 3108, 3116, 3201, 3209, 3569, 3675
Zero-point energy: 3.886 eV
Entropy at 298.15 K (vibrations below 60 cm^-1 counted as 60): 362.3 J/(mol K)
Rotational constants (GHz): 7.010, 1.082, 1.000

### NC1=C[C@@H]([C@H]2CO2)C1, C6H9NO

Harmonic vibrations (cm^-1): 75, 101, 210, 270, 306, 363, 456, 475, 577, 632, 681, 759, 786, 858, 901, 946, 967, 992, 1018, 1086, 1089, 1103, 1133, 1168, 1178, 1199, 1237, 1258, 1290, 1371, 1394, 1436, 1475, 1528, 1644, 1714, 3038, 3053, 3109, 3110, 3117, 3204, 3207, 3566, 3670
Zero-point energy: 3.890 eV
Entropy at 298.15 K (vibrations below 60 cm^-1 counted as 60): 360.5 J/(mol K)
Rotational constants (GHz): 4.829, 1.323, 1.278

### C[C@@H]1CC[C@@H](/C=N/[C@@H]2NCC[C@H](C(N)=O)S2)O1, C11H19N3O2S

Harmonic vibrations (cm^-1): 16, 21, 37, 58, 71, 89, 128, 162, 168, 220, 234, 259, 270, 302, 335, 368, 379, 402, 447, 451, 478, 504, 518, 530, 546, 588, 606, 650, 668, 741, 750, 773, 794, 837, 846, 855, 877, 882, 916, 949, 960, 982, 1007, 1024, 1039, 1060, 1086, 1104, 1110, 1123, 1130, 1137, 1165, 1172, 1221, 1223, 1234, 1244, 1267, 1287, 1302, 1315, 1325, 1332, 1356, 1370, 1371, 1378, 1385, 1398, 1399, 1405, 1430, 1467, 1490, 1494, 1498, 1499, 1506, 1516, 1618, 1724, 1760, 2987, 3015, 3022, 3042, 3044, 3055, 3057, 3058, 3073, 3082, 3104, 3114, 3125, 3131, 3131, 3137, 3525, 3574, 3704
Zero-point energy: 8.345 eV
Entropy at 298.15 K (vibrations below 60 cm^-1 counted as 60): 552.6 J/(mol K)
Rotational constants (GHz): 0.742, 0.260, 0.245

### O=[N+]([O-])/C=C\CSc1cccc(CCO)c1, C11H13NO3S

Harmonic vibrations (cm^-1): 35, 42, 59, 71, 91, 94, 138, 162, 190, 230, 241, 276, 291, 365, 377, 414, 432, 437, 471, 490, 522, 586, 620, 638, 692, 713, 740, 761, 803, 822, 839, 874, 919, 927, 928, 941, 973, 985, 996, 1016, 1043, 1052, 1094, 1104, 1124, 1184, 1186, 1197, 1235, 1240, 1254, 1272, 1312, 1335, 1363, 1385, 1408, 1411, 1430, 1452, 1477, 1483, 1507, 1512, 1578, 1617, 1639, 1688, 3022, 3041, 3086, 3092, 3098, 3172, 3174, 3183, 3189, 3190, 3204, 3254, 3772
Zero-point energy: 6.215 eV
Entropy at 298.15 K (vibrations below 60 cm^-1 counted as 60): 524.5 J/(mol K)
Rotational constants (GHz): 0.643, 0.430, 0.370